# Bond strengths, computed (isolated molecules, 298.15 K, ±2 kJ/mol)

## O=P(O)(O)OP(=O)(O)OCCc1ccccc1

bond: radicals formed; bond dissociation enthalpy (kJ/mol)
- C-C: [CH2]OP(=O)(O)OP(=O)(O)O + benzyl radical, [CH2]c1ccccc1; 354.8
- C-H: O=P(O)(O)OP(=O)(O)OC[CH]c1ccccc1 + hydrogen atom, [H]; 388.8
- C-H: O=P(O)(O)OP(=O)(O)O[CH]Cc1ccccc1 + hydrogen atom, [H]; 421.0
- C-O: [O]P(=O)(O)OP(=O)(O)O + [CH2]Cc1ccccc1; 423.9
- C-C: [CH2]COP(=O)(O)OP(=O)(O)O + phenyl radical, [c]1ccccc1; 450.9
- C-H: O=P(O)(O)OP(=O)(O)OCCc1[c]cccc1 + hydrogen atom, [H]; 472.1
- C-H: O=P(O)(O)OP(=O)(O)OCCc1c[c]ccc1 + hydrogen atom, [H]; 472.2
- C-H: O=P(O)(O)OP(=O)(O)OCCc1cc[c]cc1 + hydrogen atom, [H]; 472.3
- O-H: [O]P(=O)(O)OP(=O)(O)OCCc1ccccc1 + hydrogen atom, [H]; 492.2
- O-P: O=[P](O)OP(=O)(O)O + [O]CCc1ccccc1; 501.5
- O-H: [O]P(=O)(OCCc1ccccc1)OP(=O)(O)O + hydrogen atom, [H]; 502.4
- O-P: [O]P(=O)(O)O + O=[P](O)OCCc1ccccc1; 524.5
- O-P: O=[P](O)O + [O]P(=O)(O)OCCc1ccccc1; 524.8
- O-P: O=[P](OCCc1ccccc1)OP(=O)(O)O + hydroxyl radical, [OH]; 532.1
- O-P: O=[P](O)OP(=O)(O)OCCc1ccccc1 + hydroxyl radical, [OH]; 537.5

## O=P(O)(O)OP(=O)(O)OCCl

- C-Cl: [CH2]OP(=O)(O)OP(=O)(O)O + chlorine atom, [Cl]; 361.2
- C-O: [O]P(=O)(O)OP(=O)(O)O + [CH2]Cl; 393.8
- C-H: O=P(O)(O)OP(=O)(O)O[CH]Cl + hydrogen atom, [H]; 419.2
- O-P: O=[P](O)OP(=O)(O)O + [O]CCl; 473.1
- O-H: [O]P(=O)(O)OP(=O)(O)OCCl + hydrogen atom, [H]; 504.3
- O-H: [O]P(=O)(OCCl)OP(=O)(O)O + hydrogen atom, [H]; 515.5
- O-P: [O]P(=O)(O)O + O=[P](O)OCCl; 519.2
- O-P: O=[P](O)O + [O]P(=O)(O)OCCl; 521.8
- O-P: O=[P](OCCl)OP(=O)(O)O + hydroxyl radical, [OH]; 537.8
- O-P: O=[P](O)OP(=O)(O)OCCl + hydroxyl radical, [OH]; 537.9

## O=P(O)(O)OP(=O)(O)OCO

- C-H: O=P(O)(O)OP(=O)(O)O[CH]O + hydrogen atom, [H]; 409.3
- C-O: [O]P(=O)(O)OP(=O)(O)O + [CH2]O; 430.4
- C-O: [CH2]OP(=O)(O)OP(=O)(O)O + hydroxyl radical, [OH]; 445.4
- O-H: [O]COP(=O)(O)OP(=O)(O)O + hydrogen atom, [H]; 452.6
- O-P: O=[P](O)OP(=O)(O)O + [O]CO; 492.2
- O-H: [O]P(=O)(OCO)OP(=O)(O)O + hydrogen atom, [H]; 500.8
- O-H: [O]P(=O)(O)OP(=O)(O)OCO + hydrogen atom, [H]; 517.0
- O-P: [O]P(=O)(O)O + O=[P](O)OCO; 523.6
- O-P: O=[P](OCO)OP(=O)(O)O + hydroxyl radical, [OH]; 526.3
- O-P: O=[P](O)O + [O]P(=O)(O)OCO; 527.0
- O-P: O=[P](O)OP(=O)(O)OCO + hydroxyl radical, [OH]; 542.0

## O=P(O)(O)OP(=O)(O)OC[SiH3]

- C-Si: [CH2]OP(=O)(O)OP(=O)(O)O + [SiH3]; 359.5
- C-O: [O]P(=O)(O)OP(=O)(O)O + [CH2][SiH3]; 380.0
- Si-H: O=P(O)(O)OP(=O)(O)OC[SiH2] + hydrogen atom, [H]; 388.7
- C-H: O=P(O)(O)OP(=O)(O)O[CH][SiH3] + hydrogen atom, [H]; 398.1
- O-P: O=[P](O)OP(=O)(O)O + [O]C[SiH3]; 459.5
- O-H: [O]P(=O)(O)OP(=O)(O)OC[SiH3] + hydrogen atom, [H]; 498.9
- O-H: [O]P(=O)(OC[SiH3])OP(=O)(O)O + hydrogen atom, [H]; 508.4
- O-P: O=[P](O)O + [O]P(=O)(O)OC[SiH3]; 516.9
- O-P: [O]P(=O)(O)O + O=[P](O)OC[SiH3]; 518.3
- O-P: O=[P](O)OP(=O)(O)OC[SiH3] + hydroxyl radical, [OH]; 532.5
- O-P: O=[P](OC[SiH3])OP(=O)(O)O + hydroxyl radical, [OH]; 535.7